# Tautomeric equilibria, calculated (isolated molecules, 298.15 K, machine-learned potential, ±0.4 kcal/mol)

tautomer A: tautomer B, ΔH (A to B) (kcal/mol), ΔG (A to B) (kcal/mol), B at equilibrium (%)
- C#CNC(=N)O: C#CNC(N)=O, -15.4, -15.7, >99
- C#CN=C(N)O: C#CNC(N)=O, -8.4, -8.9, >99
- OC=C1C=C(O)NC1: O=CC1CNC(=O)C1, -29.7, -29.3, >99
- OC=C1CN=C(O)C1: O=CC1CNC(=O)C1, -18.6, -18.6, >99
- O=CC1CN=C(O)C1: O=CC1CNC(=O)C1, -10.4, -10.6, >99
- O=C1CC(=CO)CN1: O=CC1CNC(=O)C1, -7.6, -7.3, >99
- N#CC1=NC(=S)CS1: N#Cc1nc(S)cs1, -12.8, -12.9, >99